**Calculated bond strengths of Nc1ccc(-c2cnc[nH]2)cc1 (gas phase, 298.15 K, ±2 kJ/mol)**

| bond | radicals formed | bond dissociation enthalpy (kJ/mol) |
| --- | --- | --- |
| C-C | Nc1cc[c]cc1 + [c]1cnc[nH]1 | 533.1 |
| C-H | Nc1ccc(-c2[c]nc[nH]2)cc1 + hydrogen atom ([H]) | 490.2 |
| C-H | Nc1ccc(-c2cn[c][nH]2)cc1 + hydrogen atom ([H]) | 487.3 |
| C-H | Nc1[c]cc(-c2cnc[nH]2)cc1 + hydrogen atom ([H]) | 473.9 |
| C-H | Nc1c[c]c(-c2cnc[nH]2)cc1 + hydrogen atom ([H]) | 466.6 |
| C-N | amino radical ([NH2]) + [c]1ccc(-c2cnc[nH]2)cc1 | 437.5 |
| N-H | [NH]c1ccc(-c2cnc[nH]2)cc1 + hydrogen atom ([H]) | 371.3 |
| N-H | Nc1ccc(C2=CN=C[N]2)cc1 + hydrogen atom ([H]) | 362.4 |